# Bonds broken and formed (calculated, isolated molecules, 298.15 K, bond dissociation enthalpies in kJ/mol, ±2 kJ/mol)

NCc1ccc(Cl)cc1 + ClCl → Cl + NCc1ccc(Cl)c(Cl)c1; broken H-C in NCc1ccc(Cl)cc1 478.3, Cl-Cl in ClCl 242.0; formed H-Cl in Cl 431.1, C-Cl in NCc1ccc(Cl)c(Cl)c1 404.1; ΔH 720.3 - 835.2 = -114.9 kJ/mol

O=P(O)(O)OCC(O)c1ccc(F)cc1 + F → OC(F)c1ccc(F)cc1 + COP(=O)(O)O; broken C-C in O=P(O)(O)OCC(O)c1ccc(F)cc1 333.5, F-H in F 570.3; formed C-F in OC(F)c1ccc(F)cc1 440.3, C-H in COP(=O)(O)O 419.0; ΔH 903.8 - 859.3 = 44.5 kJ/mol